**Bond dissociation enthalpies (calculated, isolated molecules, 298.15 K, ±0.5 kcal/mol)**

**CC(N)CC1CC1**

| bond | radicals formed | bond dissociation enthalpy (kcal/mol) |
| --- | --- | --- |
| C-H | CC(N)CC1[CH]C1 + hydrogen atom, [H] | 108.6 |
| C-H | CC(N)C[C]1CC1 + hydrogen atom, [H] | 106.0 |
| C-H | [CH2]C(N)CC1CC1 + hydrogen atom, [H] | 102.5 |
| N-H | CC([NH])CC1CC1 + hydrogen atom, [H] | 100.7 |
| C-C | [CH2]C(C)N + [CH]1CC1 | 99.3 |
| C-H | CC(N)[CH]C1CC1 + hydrogen atom, [H] | 98.2 |
| C-H | C[C](N)CC1CC1 + hydrogen atom, [H] | 90.9 |
| C-N | C[CH]CC1CC1 + amino radical, [NH2] | 86.5 |
| C-C | methyl radical, [CH3] + N[CH]CC1CC1 | 83.2 |
| C-C | C[CH]N + [CH2]C1CC1 | 80.2 |

**CSCC(=O)OCC(C)(C)C**

| bond | radicals formed | bond dissociation enthalpy (kcal/mol) |
| --- | --- | --- |
| C-H | [CH2]C(C)(C)COC(=O)CSC + hydrogen atom, [H] | 102.4 |
| C-O | CSC[C]=O + CC(C)(C)C[O] | 99.5 |
| C-H | CSCC(=O)O[CH]C(C)(C)C + hydrogen atom, [H] | 99.4 |
| C-H | [CH2]SCC(=O)OCC(C)(C)C + hydrogen atom, [H] | 94.7 |
| C-O | CSCC([O])=O + [CH2]C(C)(C)C | 88.7 |
| C-C | [CH2]OC(=O)CSC + tert-butyl radical, C[C](C)C | 88.4 |
| C-C | CSCC(=O)OC[C](C)C + methyl radical, [CH3] | 87.8 |
| C-H | CS[CH]C(=O)OCC(C)(C)C + hydrogen atom, [H] | 86.6 |
| C-C | [CH2]SC + CC(C)(C)CO[C]=O | 85.2 |
| C-S | methyl radical, [CH3] + CC(C)(C)COC(=O)C[S] | 75.5 |
| C-S | C[S] + [CH2]C(=O)OCC(C)(C)C | 69.0 |

**COC(=O)c1ccc(Cl)nc1**

| bond | radicals formed | bond dissociation enthalpy (kcal/mol) |
| --- | --- | --- |
| C-H | COC(=O)c1c[c]c(Cl)nc1 + hydrogen atom, [H] | 114.8 |
| C-H | COC(=O)c1[c]cc(Cl)nc1 + hydrogen atom, [H] | 114.0 |
| C-H | COC(=O)c1[c]nc(Cl)cc1 + hydrogen atom, [H] | 109.2 |
| C-C | CO[C]=O + Clc1cc[c]cn1 | 108.6 |
| C-O | methoxy radical, C[O] + O=[C]c1ccc(Cl)nc1 | 101.4 |
| C-H | [CH2]OC(=O)c1ccc(Cl)nc1 + hydrogen atom, [H] | 99.5 |
| C-Cl | COC(=O)c1cc[c]nc1 + chlorine atom, [Cl] | 93.0 |
| C-O | methyl radical, [CH3] + [O]C(=O)c1ccc(Cl)nc1 | 89.3 |

**N=CN**

| bond | radicals formed | bond dissociation enthalpy (kcal/mol) |
| --- | --- | --- |
| N-H | [NH]C=N + hydrogen atom, [H] | 100.9 |
| C-N | [CH]=N + amino radical, [NH2] | 98.2 |
| C-H | N=[C]N + hydrogen atom, [H] | 97.9 |
| N-H | [N]=CN + hydrogen atom, [H] | 96.8 |

**CCN=CCN(C)C**

| bond | radicals formed | bond dissociation enthalpy (kcal/mol) |
| --- | --- | --- |
| C-H | [CH2]CN=CCN(C)C + hydrogen atom, [H] | 102.1 |
| C-H | CCN=[C]CN(C)C + hydrogen atom, [H] | 97.2 |
| C-H | [CH2]N(C)CC=NCC + hydrogen atom, [H] | 92.8 |
| C-H | C[CH]N=CCN(C)C + hydrogen atom, [H] | 85.7 |
| C-C | [CH]=NCC + [CH2]N(C)C | 81.4 |
| C-H | CCN=C[CH]N(C)C + hydrogen atom, [H] | 79.9 |
| C-N | CCN=CC[N]C + methyl radical, [CH3] | 78.9 |
| C-C | methyl radical, [CH3] + [CH2]N=CCN(C)C | 78.6 |
| C-N | ethyl radical, [CH2]C + CN(C)CC=[N] | 74.7 |
| C-N | [CH2]C=NCC + C[N]C | 68.2 |

**O=c1cc([N+](=O)[O-])cc[nH]1**

| bond | radicals formed | bond dissociation enthalpy (kcal/mol) |
| --- | --- | --- |
| C-H | O=c1cc([N+](=O)[O-])[c]c[nH]1 + hydrogen atom, [H] | 119.6 |
| C-H | O=c1[c]c([N+](=O)[O-])cc[nH]1 + hydrogen atom, [H] | 119.1 |
| C-H | O=c1cc([N+](=O)[O-])c[c][nH]1 + hydrogen atom, [H] | 114.3 |
| N-H | O=C1C=C([N+](=O)[O-])C=C[N]1 + hydrogen atom, [H] | 98.1 |
| C-N | O=c1c[c]cc[nH]1 + O=[N+][O-] | 68.8 |